## Computed bond strengths of N#CCBCCl (gas phase, 298.15 K, from a machine-learned potential, ±1.8 kJ/mol)

{"bond": "C-Cl", "radicals_formed": "[CH2]BCC#N + chlorine atom ([Cl])", "bond_dissociation_enthalpy_kj_per_mol": 316.1}
{"bond": "C-H", "radicals_formed": "N#CCB[CH]Cl + hydrogen atom ([H])", "bond_dissociation_enthalpy_kj_per_mol": 364.1}
{"bond": "C-H", "radicals_formed": "N#C[CH]BCCl + hydrogen atom ([H])", "bond_dissociation_enthalpy_kj_per_mol": 375.1}
{"bond": "C-B", "radicals_formed": "[CH2]C#N + [BH]CCl", "bond_dissociation_enthalpy_kj_per_mol": 415.3}
{"bond": "C-B", "radicals_formed": "[BH]CC#N + [CH2]Cl", "bond_dissociation_enthalpy_kj_per_mol": 436.3}
{"bond": "B-H", "radicals_formed": "N#CC[B]CCl + hydrogen atom ([H])", "bond_dissociation_enthalpy_kj_per_mol": 443.1}
{"bond": "C-C", "radicals_formed": "[C]#N + [CH2]BCCl", "bond_dissociation_enthalpy_kj_per_mol": 479.8}